Conformers (computed, isolated molecules, atoms numbered as in the SMILES, hydrogens last, machine-learned potential, ±0.1 kcal/mol):

CN(c1ncno1)c1cccc2cncc(S(N)(=O)=O)c12:

conformer: shape | ΔE (kcal/mol)
1: C1-N2-C3-N4 -21°; C1-N2-C8-C9 -67°; C15-C16-S17-N18 -114°; C16-S17-N18-H31 115° | 0.00
2: C1-N2-C3-N4 -157°; C1-N2-C8-C9 68°; C15-C16-S17-N18 114°; C16-S17-N18-H31 -112° | 1.07
3: C1-N2-C3-N4 -14°; C1-N2-C8-C9 -70°; C15-C16-S17-N18 2°; C16-S17-N18-H31 -118° | 1.50

CO[C@@H]1C=C[C@H](c2ccc(F)cc2)C=C1:

1: C1-O2-C3-C4 64°; C5-C6-C7-C8 -63° | 0.00
2: C1-O2-C3-C4 -76°; C5-C6-C7-C8 117° | 0.89